# Enthalpies of isomers of C8H9N5O2S, calculated (gas phase, 298.15 K, ±0.3 kcal/mol)

{"isomer": "O=[N+]([O-])[C@@]12Cc3nnncc3C[C@H]1NCS2", "enthalpy_above_the_lowest_of_these_kcal_per_mol": 0.0}
{"isomer": "O=[N+]([O-])[C@@]12Cc3nnncc3C[C@@H]1NCS2", "enthalpy_above_the_lowest_of_these_kcal_per_mol": 1.4}